Enthalpies of homolysis (computed, gas phase, 298.15 K, from a machine-learned potential, ±2 kJ/mol)

**O=C(O)c1ccc2nc(C(=O)O)[nH]c2c1**

bond: radicals formed, enthalpy of homolysis (kJ/mol)
- N-H: O=C(O)C1=Nc2ccc(C(=O)O)cc2[N]1 + [H], 448
- C-C: O=[C]O + O=C(O)c1nc2cc[c]cc2[nH]1, 449
- C-O: O=[C]c1ccc2nc(C(=O)O)[nH]c2c1 + [OH], 459
- O-H: [O]C(=O)c1ccc2nc(C(=O)O)[nH]c2c1 + [H], 460
- C-C: O=C(O)c1ccc2n[c][nH]c2c1 + O=[C]O, 463
- C-O: O=[C]c1nc2ccc(C(=O)O)cc2[nH]1 + [OH], 473
- O-H: [O]C(=O)c1nc2ccc(C(=O)O)cc2[nH]1 + [H], 478
- C-H: O=C(O)c1[c]cc2nc(C(=O)O)[nH]c2c1 + [H], 479
- C-H: O=C(O)c1c[c]c2nc(C(=O)O)[nH]c2c1 + [H], 482
- C-H: O=C(O)c1[c]c2[nH]c(C(=O)O)nc2cc1 + [H], 482

**O=C(O)c1ccc2nc(Cl)[nH]c2c1**

- C-Cl: O=C(O)c1ccc2n[c][nH]c2c1 + [Cl], 413
- N-H: O=C(O)c1ccc2c(c1)[N]C(Cl)=N2 + [H], 416
- C-C: O=[C]O + Clc1nc2cc[c]cc2[nH]1, 452
- O-H: [O]C(=O)c1ccc2nc(Cl)[nH]c2c1 + [H], 458
- C-O: O=[C]c1ccc2nc(Cl)[nH]c2c1 + [OH], 458
- C-H: O=C(O)c1[c]cc2nc(Cl)[nH]c2c1 + [H], 478
- C-H: O=C(O)c1[c]c2[nH]c(Cl)nc2cc1 + [H], 482
- C-H: O=C(O)c1c[c]c2nc(Cl)[nH]c2c1 + [H], 482

**O=C(O)c1ccc2nc(O)[nH]c2c1**

- O-H: [O]c1nc2ccc(C(=O)O)cc2[nH]1 + [H], 349
- N-H: O=C(O)c1ccc2c(c1)[N]C(O)=N2 + [H], 403
- C-C: O=[C]O + Oc1nc2cc[c]cc2[nH]1, 455
- O-H: [O]C(=O)c1ccc2nc(O)[nH]c2c1 + [H], 457
- C-O: O=[C]c1ccc2nc(O)[nH]c2c1 + [OH], 457
- C-H: O=C(O)c1[c]cc2nc(O)[nH]c2c1 + [H], 478
- C-H: O=C(O)c1c[c]c2nc(O)[nH]c2c1 + [H], 481
- C-H: O=C(O)c1[c]c2[nH]c(O)nc2cc1 + [H], 481
- C-O: O=C(O)c1ccc2n[c][nH]c2c1 + [OH], 508

**O=C(O)c1ccc2nc(S)[nH]c2c1**

- S-H: O=C(O)c1ccc2nc([S])[nH]c2c1 + [H], 336
- C-S: O=C(O)c1ccc2n[c][nH]c2c1 + [SH], 386
- N-H: O=C(O)c1ccc2c(c1)[N]C(S)=N2 + [H], 399
- C-C: O=[C]O + Sc1nc2cc[c]cc2[nH]1, 453
- O-H: [O]C(=O)c1ccc2nc(S)[nH]c2c1 + [H], 457
- C-O: O=[C]c1ccc2nc(S)[nH]c2c1 + [OH], 458
- C-H: O=C(O)c1[c]cc2nc(S)[nH]c2c1 + [H], 478
- C-H: O=C(O)c1[c]c2[nH]c(S)nc2cc1 + [H], 481
- C-H: O=C(O)c1c[c]c2nc(S)[nH]c2c1 + [H], 481

**O=C(O)c1nc2ccc(Br)cc2[nH]1**

- C-Br: O=C(O)c1nc2cc[c]cc2[nH]1 + [Br], 342
- N-H: O=C(O)C1=Nc2ccc(Br)cc2[N]1 + [H], 443
- C-C: O=[C]O + Brc1ccc2n[c][nH]c2c1, 465
- C-O: O=[C]c1nc2ccc(Br)cc2[nH]1 + [OH], 472
- O-H: [O]C(=O)c1nc2ccc(Br)cc2[nH]1 + [H], 478
- C-H: O=C(O)c1nc2c[c]c(Br)cc2[nH]1 + [H], 479
- C-H: O=C(O)c1nc2[c]cc(Br)cc2[nH]1 + [H], 482
- C-H: O=C(O)c1nc2ccc(Br)[c]c2[nH]1 + [H], 483

**O=C(O)c1nc2ccc(C3CC3)cc2[nH]1**

- C-H: O=C(O)c1nc2ccc([C]3CC3)cc2[nH]1 + [H], 405
- N-H: O=C(O)C1=Nc2ccc(C3CC3)cc2[N]1 + [H], 441
- C-H: O=C(O)c1nc2ccc(C3[CH]C3)cc2[nH]1 + [H], 455
- C-C: O=[C]O + [c]1nc2ccc(C3CC3)cc2[nH]1, 468
- C-H: O=C(O)c1nc2c[c]c(C3CC3)cc2[nH]1 + [H], 471
- C-O: O=[C]c1nc2ccc(C3CC3)cc2[nH]1 + [OH], 472
- C-C: O=C(O)c1nc2cc[c]cc2[nH]1 + [CH]1CC1, 474
- C-H: O=C(O)c1nc2ccc(C3CC3)[c]c2[nH]1 + [H], 477
- O-H: [O]C(=O)c1nc2ccc(C3CC3)cc2[nH]1 + [H], 478
- C-H: O=C(O)c1nc2[c]cc(C3CC3)cc2[nH]1 + [H], 480

**O=C(O)c1nc2ccc(CO)cc2[nH]1**

- C-H: O=C(O)c1nc2ccc([CH]O)cc2[nH]1 + [H], 343
- C-O: [CH2]c1ccc2nc(C(=O)O)[nH]c2c1 + [OH], 348
- C-C: O=C(O)c1nc2cc[c]cc2[nH]1 + [CH2]O, 417
- O-H: [O]Cc1ccc2nc(C(=O)O)[nH]c2c1 + [H], 438
- N-H: O=C(O)C1=Nc2ccc(CO)cc2[N]1 + [H], 445
- C-C: O=[C]O + OCc1ccc2n[c][nH]c2c1, 466
- C-O: O=[C]c1nc2ccc(CO)cc2[nH]1 + [OH], 473
- C-H: O=C(O)c1nc2c[c]c(CO)cc2[nH]1 + [H], 474
- O-H: [O]C(=O)c1nc2ccc(CO)cc2[nH]1 + [H], 478
- C-H: O=C(O)c1nc2[c]cc(CO)cc2[nH]1 + [H], 480
- C-H: O=C(O)c1nc2ccc(CO)[c]c2[nH]1 + [H], 482

**O=C(O)c1nc2ccc(F)cc2[nH]1**

- N-H: O=C(O)C1=Nc2ccc(F)cc2[N]1 + [H], 440
- C-C: O=[C]O + Fc1ccc2n[c][nH]c2c1, 466
- C-O: O=[C]c1nc2ccc(F)cc2[nH]1 + [OH], 472
- O-H: [O]C(=O)c1nc2ccc(F)cc2[nH]1 + [H], 478
- C-H: O=C(O)c1nc2[c]cc(F)cc2[nH]1 + [H], 482
- C-H: O=C(O)c1nc2c[c]c(F)cc2[nH]1 + [H], 484
- C-H: O=C(O)c1nc2ccc(F)[c]c2[nH]1 + [H], 489
- C-F: O=C(O)c1nc2cc[c]cc2[nH]1 + [F], 528